Computed tautomeric equilibria (gas phase, 298.15 K, ±0.5 kcal/mol)

tautomer A	tautomer B	ΔH (A to B) (kcal/mol)	ΔG (A to B) (kcal/mol)
COC(=O)c1ccc(OC(C)=O)cn1	C=C(O)Oc1ccc(C(=O)OC)nc1	24.9	25.2
CC(=O)CC(=O)OC(C)C	C=C(O)C=C(O)OC(C)C	29.5	30.3
CC(=O)CC(=O)OC(C)C	CC(O)=CC(=O)OC(C)C	-3.0	-2.0
CC(=O)CC(=O)OC(C)C	C=C(O)CC(=O)OC(C)C	9.1	10.0
NC(F)C(=O)OCF	N=C(F)C(O)OCF	13.6	13.7
NC(F)C(=O)OCF	NC(F)=C(O)OCF	27.6	27.1